Reaction thermochemistry, calculated (gas phase, 298.15 K, ±0.9 kcal/mol):

reaction                                                                                  type                                             ΔH (kcal/mol)
Nc1ccc(Cc2cccc(CCO)c2)cc1 + ClCl -> Nc1ccc(Cc2cccc(CC(O)Cl)c2)cc1 + Cl                    chlorination of a saturated carbon               -33.3
Nc1ccc(Cc2cccc(CCO)c2)cc1 + ClCl -> Nc1ccc(Cc2ccc(Cl)c(CCO)c2)cc1 + Cl                    chlorination of the aromatic ring                -28.5
Nc1ccc(Cc2cccc(CCO)c2)cc1 + C -> CCO + Cc1cccc(Cc2ccc(N)cc2)c1                            exchange of groups with methane                  4.4
Nc1ccc(Cc2cccc(CCO)c2)cc1 + O[N+](=O)[O-] -> Nc1ccc(Cc2cc(CCO)cc([N+](=O)[O-])c2)cc1 + O  nitration of the aromatic ring with nitric acid  -30.4
Nc1cccc(CCC(=O)O)c1 + O[N+](=O)[O-] -> Nc1cc(CCC(=O)O)ccc1[N+](=O)[O-] + O                nitration of the aromatic ring with nitric acid  -33.2
Nc1cccc(CCC(=O)O)c1 + ClCl -> Nc1cccc(CC(Cl)C(=O)O)c1 + Cl                                chlorination of a saturated carbon               -26.5
Nc1cccc(CCC(=O)O)c1 -> CCc1cccc(N)c1 + O=C=O                                              loss of carbon dioxide                           -6.1
Nc1cccc(CCC(=O)O)c1 + CO -> COC(=O)CCc1cccc(N)c1 + O                                      esterification with methanol                     -5.1